Distorted molecules, calculated positions (bohr) and forces (hartree/bohr, ±0.00018). Atoms in the order of the SMILES, hydrogens last

CC(=O)C[C@H](O)/C=C/C(=O)C#N

Energy above the relaxed shape: 0.0323 hartree

atom  x (bohr)  y (bohr)  z (bohr)  Fx (hartree/bohr)  Fy (hartree/bohr)  Fz (hartree/bohr)
C1    -5.233    0.228     4.430     -0.0054            -0.0048            -0.0584
C2    -3.578    1.536     2.453     0.0071             -0.0687            0.0264
O3    -3.988    3.637     1.852     -0.0024            0.0521             -0.0221
C4    -1.366    -0.103    1.368     -0.0549            0.0180             -0.0256
C5    0.230     1.516     -0.326    0.0300             -0.0050            -0.0125
O6    -1.095    2.526     -2.450    0.0585             -0.0568            -0.0137
C7    2.480     -0.122    -1.196    -0.0411            0.0333             -0.0201
C8    2.878     -0.549    -3.663    0.0344             -0.0223            0.0272
C9    5.025     -2.127    -4.439    0.0295             -0.0250            -0.0475
O10   5.562     -2.658    -6.697    -0.0156            0.0159             0.0670
C11   6.735     -3.225    -2.336    -0.1044            0.0707             -0.1344
N12   7.856     -4.011    -0.769    0.0822             -0.0568            0.1122
H13   -6.622    1.514     5.020     -0.0191            0.0159             0.0093
H14   -6.133    -1.419    3.509     0.0042             0.0060             0.0070
H15   -4.139    -0.375    5.916     0.0252             -0.0169            0.0363
H16   -0.397    -0.868    2.909     0.0197             -0.0127            0.0235
H17   -2.233    -1.688    0.271     0.0063             0.0107             0.0083
H18   1.013     3.064     0.823     -0.0013            -0.0009            -0.0032
H19   -2.266    3.585     -1.801    -0.0501            0.0455             0.0271
H20   3.594     -0.858    0.287     0.0139             -0.0095            0.0104
H21   1.781     0.193     -5.125    -0.0168            0.0113             -0.0172

Bond to hydrogen, length, relaxed length, force on H away from its neighbour:
C1–H13 1.983 2.049 0.0265
C1–H14 2.091 2.061 -0.0096
C1–H15 1.941 2.061 0.0472
C4–H16 1.975 2.066 0.0329
C4–H17 2.114 2.066 -0.0149
C5–H18 2.081 2.073 -0.0029
O6–H19 1.707 1.821 0.0729
C7–H20 1.995 2.051 0.0190
C8–H21 1.973 2.041 0.0263

N#Cc1ccc(C[C@H](C=O)N=O)cc1

Energy above the relaxed shape: 0.0111 hartree

atom  x (bohr)  y (bohr)  z (bohr)  Fx (hartree/bohr)  Fy (hartree/bohr)  Fz (hartree/bohr)
N1    7.090     1.544     -6.991    -0.0172            -0.0064            0.0210
C2    5.523     1.033     -5.511    0.0188             0.0101             -0.0306
C3    3.455     0.445     -3.893    -0.0030            0.0005             -0.0024
C4    3.795     -1.366    -2.053    0.0062             -0.0148            0.0265
C5    1.858     -1.908    -0.312    -0.0001            -0.0058            -0.0148
C6    -0.500    -0.722    -0.628    0.0183             -0.0215            0.0260
C7    -2.640    -1.278    1.201     0.0266             0.0027             -0.0113
C8    -2.743    0.710     3.179     0.0038             -0.0051            0.0259
C9    -0.782    0.311     5.330     -0.0189            0.0254             -0.0087
O10   0.657     -1.415    5.350     0.0114             -0.0145            0.0032
N11   -5.223    0.811     4.640     0.0269             0.0333             0.0153
O12   -6.782    -0.618    3.974     -0.0254            -0.0275            -0.0151
C13   -0.741    1.057     -2.506    -0.0617            0.0217             -0.0046
C14   1.108     1.646     -4.168    0.0352             0.0128             -0.0204
H15   5.631     -2.320    -1.870    -0.0106            0.0058             -0.0016
H16   2.155     -3.364    1.137     -0.0028            0.0106             -0.0069
H17   -4.355    -1.248    0.202     -0.0257            -0.0012            -0.0142
H18   -2.419    -3.142    2.011     0.0012             -0.0023            0.0035
H19   -2.490    2.629     2.460     -0.0008            0.0007             0.0005
H20   -0.842    1.781     6.833     0.0012             -0.0059            -0.0033
H21   -2.642    2.010     -2.727    0.0235             -0.0111            0.0027
H22   0.973     3.077     -5.662    -0.0068            -0.0074            0.0092

Bond to hydrogen, length, relaxed length, force on H away from its neighbour:
C4–H15 2.077 2.040 -0.0122
C5–H16 2.076 2.040 -0.0127
C7–H17 1.985 2.058 0.0293
C7–H18 2.044 2.057 0.0036
C8–H19 2.065 2.072 0.0004
C9–H20 2.103 2.079 -0.0065
C13–H21 2.138 2.046 -0.0261
C14–H22 2.073 2.041 -0.0113

CP(C)CC=C=O

Energy above the relaxed shape: 0.0316 hartree

atom  x (bohr)  y (bohr)  z (bohr)  Fx (hartree/bohr)  Fy (hartree/bohr)  Fz (hartree/bohr)
C1    0.546     4.206     0.582     -0.0016            -0.0025            0.0030
P2    1.876     1.113     -0.260    -0.0001            0.0010             -0.0175
C3    0.068     0.489     -3.151    0.0063             0.0071             -0.0102
C4    -0.088    -0.966    1.576     0.0489             0.0439             0.1124
C5    0.525     -3.628    1.565     -0.0047            -0.0309            -0.0171
C6    -1.226    -5.199    0.771     0.0016             -0.0096            -0.0038
O7    -2.792    -6.576    0.075     -0.0023            -0.0001            0.0017
H8    -1.517    4.183     0.572     0.0000             0.0003             -0.0002
H9    1.201     4.756     2.456     -0.0002            -0.0001            -0.0002
H10   1.202     5.623     -0.758    0.0004             -0.0010            -0.0005
H11   0.787     1.665     -4.681    -0.0018            -0.0008            -0.0025
H12   0.315     -1.481    -3.696    0.0003             -0.0001            0.0004
H13   -1.941    0.871     -2.896    0.0001             0.0003             0.0008
H14   -1.994    -0.448    1.734     -0.0316            0.0007             -0.0117
H15   0.545     -0.309    3.878     -0.0149            -0.0121            -0.0570
H16   2.389     -4.411    1.852     -0.0005            0.0040             0.0022

Bond to hydrogen, length, relaxed length, force on H away from its neighbour:
C1–H8 2.063 2.063 0.0000
C1–H9 2.060 2.060 -0.0003
C1–H10 2.058 2.058 -0.0002
C3–H11 2.059 2.059 0.0008
C3–H12 2.059 2.059 0.0000
C3–H13 2.061 2.061 0.0001
C4–H14 1.981 2.065 0.0296
C4–H15 2.476 2.064 -0.0600
C5–H16 2.042 2.042 -0.0017

CC(=O)C[C@H]1C(=O)NC(=O)[C@@H]1[Si](C)(C)C

Energy above the relaxed shape: 0.0685 hartree

atom  x (bohr)  y (bohr)  z (bohr)  Fx (hartree/bohr)  Fy (hartree/bohr)  Fz (hartree/bohr)
C1    -0.402    6.692     -4.488    -0.0768            -0.0558            -0.0344
C2    -0.837    4.026     -3.277    -0.0831            0.0819             0.0073
O3    -2.856    3.612     -2.186    0.0233             -0.0010            -0.0086
C4    1.043     2.240     -3.590    0.0825             -0.0849            -0.0078
C5    0.599     -0.359    -2.176    0.1042             0.0597             0.0446
C6    2.824     -2.166    -2.880    -0.0345            0.0265             0.0492
O7    2.945     -3.210    -4.826    0.0162             -0.0291            -0.0521
N8    4.427     -2.427    -0.797    -0.0412            0.0178             -0.0352
C9    3.629     -1.034    1.211     0.0569             0.0019             0.0853
O10   5.027     -0.925    3.184     -0.0523            0.0036             -0.0586
C11   1.040     0.048     0.779     0.0062             0.0189             -0.0215
Si12  -1.374    -1.651    2.732     0.0302             -0.0245            0.0246
C13   -0.906    -5.172    1.977     0.0394             0.0233             0.0029
C14   -4.488    -0.590    1.815     -0.0472            -0.0578            0.0068
C15   -0.564    -0.931    6.203     -0.0572            -0.0260            -0.0212
H16   -2.175    7.829     -4.420    0.0184             -0.0093            0.0043
H17   1.114     7.501     -3.756    0.0649             0.0430             0.0418
H18   0.123     6.399     -6.460    -0.0043            -0.0014            -0.0034
H19   1.292     1.721     -5.602    -0.0049            0.0080             0.0033
H20   3.002     2.993     -3.079    -0.0253            -0.0064            -0.0027
H21   -1.077    -1.119    -2.548    -0.0686            -0.0317            -0.0221
H22   5.934     -3.503    -0.914    0.0219             -0.0104            0.0068
H23   0.970     2.109     1.359     0.0033             -0.0232            -0.0070
H24   -1.107    -5.560    -0.020    -0.0015            -0.0005            -0.0060
H25   1.039     -5.856    2.565     -0.0213            0.0102             -0.0063
H26   -2.220    -6.271    2.968     -0.0217            -0.0179            0.0148
H27   -6.004    -1.775    3.028     0.0330             0.0308             -0.0232
H28   -4.934    -1.136    -0.172    0.0040             0.0113             0.0136
H29   -4.660    1.364     2.148     -0.0101            0.0236             0.0000
H30   1.262     -1.462    6.673     0.0377             -0.0083            0.0056
H31   -1.882    -2.218    7.307     0.0122             0.0212             -0.0065
H32   -0.866    1.037     6.610     -0.0042            0.0065             0.0057

Bond to hydrogen, length, relaxed length, force on H away from its neighbour:
C1–H16 2.107 2.051 -0.0204
C1–H17 1.868 2.061 0.0877
C1–H18 2.062 2.059 0.0024
C4–H19 2.093 2.066 -0.0057
C4–H20 2.160 2.070 -0.0258
C5–H21 1.877 2.061 0.0784
N8–H22 1.855 1.904 0.0234
C11–H23 2.142 2.061 -0.0243
C13–H24 2.044 2.064 0.0061
C13–H25 2.144 2.062 -0.0243
C13–H26 1.979 2.063 0.0318
C14–H27 2.275 2.063 -0.0504
C14–H28 2.108 2.058 -0.0166
C14–H29 1.990 2.058 0.0241
C15–H30 1.959 2.059 0.0387
C15–H31 2.148 2.062 -0.0235
C15–H32 2.032 2.060 0.0081